## Conformers of NC(=O)CC(=O)/N=C\c1cccs1, computed (gas phase, atoms numbered as in the SMILES, hydrogens last, ±0.1 kcal/mol)

conformer: shape, relative energy (kcal/mol)
- 1: H14-N1-C2-O3 174°; N1-C2-C4-C5 33°; C2-C4-C5-O6 -37°; C4-C5-N7-C8 -88°; N7-C8-C9-C10 -9°; hydrogen bond N1-H···O6 1.98 Å, 0.00
- 2: H14-N1-C2-O3 168°; N1-C2-C4-C5 38°; C2-C4-C5-O6 -35°; C4-C5-N7-C8 -88°; N7-C8-C9-C10 -8°; hydrogen bond N1-H···O6 1.99 Å, 0.00
- 3: H14-N1-C2-O3 -175°; N1-C2-C4-C5 -32°; C2-C4-C5-O6 36°; C4-C5-N7-C8 90°; N7-C8-C9-C10 8°; hydrogen bond N1-H···O6 1.98 Å, 0.01